Conformers, computed (gas phase, atoms numbered as in the SMILES, hydrogens last, from a machine-learned potential, ±0.4 kJ/mol)

O=[N+]([O-])c1ccc(C[C@@H](Cl)[C@@H]2CO2)cc1

conformer: shape, relative energy (kJ/mol)
1: O1-N2-C4-C5 -180°; C6-C7-C8-C9 -88°; C7-C8-C9-Cl10 -67°; C8-C9-C11-C12 135°, 0.0
2: O1-N2-C4-C5 178°; C6-C7-C8-C9 76°; C7-C8-C9-Cl10 65°; C8-C9-C11-C12 142°, 1.0
3: O1-N2-C4-C5 0°; C6-C7-C8-C9 96°; C7-C8-C9-Cl10 175°; C8-C9-C11-C12 152°, 4.9

O=[N+]([O-])c1ccc(C[C@@H](Cl)c2cccs2)cc1

1: O1-N2-C4-C5 0°; C6-C7-C8-C9 91°; C7-C8-C9-Cl10 175°; C8-C9-C11-C12 109°, 0.0
2: O1-N2-C4-C5 -180°; C6-C7-C8-C9 93°; C7-C8-C9-Cl10 176°; C8-C9-C11-C12 -66°, 2.7
3: O1-N2-C4-C5 1°; C6-C7-C8-C9 -97°; C7-C8-C9-Cl10 65°; C8-C9-C11-C12 127°, 4.5
4: O1-N2-C4-C5 -179°; C6-C7-C8-C9 88°; C7-C8-C9-Cl10 -70°; C8-C9-C11-C12 81°, 4.7

O=[N+]([O-])c1ccc(C[C@@H](F)Cl)cc1

1: O1-N2-C4-C5 2°; C6-C7-C8-C9 96°; C7-C8-C9-F10 63°, 0.0
2: O1-N2-C4-C5 -179°; C6-C7-C8-C9 -82°; C7-C8-C9-F10 172°, 0.1

OB(O)[C@@H](Cl)Cc1ccc(F)cc1

1: H14-O1-B2-O3 1°; O1-B2-O3-H15 180°; O1-B2-C4-Cl5 177°; B2-C4-C6-C7 -58°; C4-C6-C7-C8 85°, 0.0
2: H14-O1-B2-O3 3°; O1-B2-O3-H15 -3°; O1-B2-C4-Cl5 94°; B2-C4-C6-C7 67°; C4-C6-C7-C8 80°, 21.4
3: H14-O1-B2-O3 -4°; O1-B2-O3-H15 4°; O1-B2-C4-Cl5 -90°; B2-C4-C6-C7 -180°; C4-C6-C7-C8 103°, 25.6
4: H14-O1-B2-O3 2°; O1-B2-O3-H15 0°; O1-B2-C4-Cl5 -5°; B2-C4-C6-C7 -55°; C4-C6-C7-C8 -86°, 27.5